Geometry (calculated, gas phase, Å, at the energy minimum)

**Cc1nccnc1S(=O)(=O)N[C@H]1S[C@@]1(C)F, C8H10FN3O2S2**

Rotational constants (GHz): 0.762, 0.328, 0.254

26
Cc1nccnc1S(=O)(=O)N[C@H]1S[C@@]1(C)F
H -0.944 4.002 0.377
C -3.561 0.378 0.756
N -2.166 2.351 0.558
N 0.089 0.854 -0.111
H -3.991 -0.024 -0.160
O -2.215 -1.822 -0.866
H -3.450 -0.453 1.451
H 0.214 -1.772 -1.756
C -1.088 0.296 0.120
C 1.490 -1.833 -0.120
H 1.092 2.660 -0.207
S -1.137 -1.487 0.003
H 3.048 0.796 -0.051
S 2.842 -2.912 -0.723
H 1.408 -1.757 0.955
O -1.063 -1.979 1.339
C 2.585 -1.125 -0.807
F 2.245 -0.656 -2.047
C 3.516 -0.185 -0.113
C -0.986 2.923 0.309
H 3.731 -0.549 0.888
H 4.448 -0.106 -0.668
N 0.222 -1.933 -0.758
C -2.241 1.021 0.471
C 0.140 2.185 -0.017
H -4.227 1.125 1.176

**Cc1ncn([C@H](C)C(=O)[C@H]2[C@H](CO)CS[C@H]2S(C)(=O)=O)n1, C12H19N3O4S2**

Rotational constants (GHz): 0.324, 0.269, 0.229

40
Cc1ncn([C@H](C)C(=O)[C@H]2[C@H](CO)CS[C@H]2S(C)(=O)=O)n1
H -1.672 4.150 -1.285
H 3.484 -1.893 2.028
N -1.179 -1.234 -1.219
H -1.222 0.693 0.338
H -3.751 -1.020 2.002
N -3.250 -0.695 -0.761
S -0.074 1.860 2.080
H 0.031 -0.892 -2.833
O 0.960 3.251 -0.704
H 0.616 -0.710 0.868
C 3.283 -0.168 1.136
H -2.514 2.749 -0.559
C 0.684 -2.697 -1.838
O 2.772 -1.271 1.879
C 2.148 0.811 0.901
H 0.784 -3.077 -0.824
S -0.202 2.427 -0.855
C -1.637 3.391 -0.507
N -1.436 -1.820 -0.022
O 2.206 -0.155 -1.714
C 1.162 -0.355 -1.140
H 2.258 2.358 2.430
H 3.685 -0.497 0.178
H 4.078 0.336 1.694
C 1.697 1.451 2.218
H -4.302 -2.470 1.172
H 2.507 1.587 0.227
H -2.771 -2.495 2.066
H 1.656 -2.698 -2.324
H -1.527 3.849 0.472
O -0.419 1.739 -2.104
C -2.691 -1.469 0.215
H 1.806 0.749 3.042
H 0.006 -3.348 -2.386
H -2.293 -0.018 -2.557
C -3.420 -1.891 1.439
C -2.271 -0.575 -1.638
C -0.243 1.162 0.429
C 0.140 -1.274 -1.819
C 0.912 0.159 0.274

**Cc1ncn([C@H](C)C(=O)[C@H]2[C@H](CO)CS[C@@H]2S(C)(=O)=O)n1, C12H19N3O4S2**

Rotational constants (GHz): 0.350, 0.249, 0.217

40
Cc1ncn([C@H](C)C(=O)[C@H]2[C@H](CO)CS[C@@H]2S(C)(=O)=O)n1
O 0.401 2.650 -0.985
O 2.197 -0.576 -1.879
C 0.465 1.565 -0.454
H -2.033 1.887 -1.391
H 2.482 1.162 -0.055
H 1.891 3.402 0.903
C 2.220 -1.001 1.345
N 1.763 -1.884 2.209
N 0.391 -0.096 2.166
C -0.290 0.002 -2.271
H 0.902 2.602 2.136
H -0.446 -0.390 -0.167
C -2.791 -0.125 -1.426
O 0.540 -2.356 -1.406
C -0.265 -1.929 3.681
C -2.449 1.323 0.631
H 0.108 0.806 -2.891
H 2.650 2.346 2.111
C 1.589 1.308 0.557
H 1.894 -2.562 -3.900
H -0.609 -2.891 3.307
C -1.974 0.983 -0.779
H -2.881 -0.979 -0.760
C 1.770 2.497 1.489
H -1.491 0.151 1.835
S 0.978 -1.266 -2.224
C 1.101 -1.818 -3.893
H 0.155 -2.265 -4.185
O -2.401 0.222 1.510
H 3.095 -1.096 0.726
N 1.422 0.077 1.298
H -3.487 1.652 0.582
C 0.635 -1.294 2.684
H -3.781 0.213 -1.728
H -1.124 -1.294 3.876
C -0.529 0.474 -0.827
H 1.365 -0.975 -4.526
S -1.876 -0.583 -2.929
H -1.860 2.162 1.016
H 0.271 -2.104 4.612

**Cc1ncn([C@H](C)C(=O)[C@@H]2[C@H](CO)CS[C@H]2S(C)(=O)=O)n1, C12H19N3O4S2**

Rotational constants (GHz): 0.392, 0.216, 0.204

40
Cc1ncn([C@H](C)C(=O)[C@@H]2[C@H](CO)CS[C@H]2S(C)(=O)=O)n1
N 2.031 2.970 0.956
H 2.011 -2.071 -1.317
O -0.191 -0.548 -2.651
H 2.123 -2.354 1.723
H -0.860 -2.353 -1.393
N 0.557 2.150 -0.440
S -2.405 -1.838 0.310
H 3.297 -1.541 -0.223
C 0.826 2.741 1.553
N -0.098 2.245 0.746
C -0.067 1.576 -1.616
H -2.588 -4.148 0.718
H -3.142 -3.694 -0.934
S 0.227 -3.248 0.568
C -3.140 -3.430 0.119
C 0.561 3.026 2.987
H 0.541 1.869 -2.469
C -0.073 -0.660 -0.259
H -0.623 -0.036 0.450
H 0.615 -1.567 2.245
C 1.343 -0.851 0.333
C -0.089 0.048 -1.604
C 1.819 2.583 -0.287
H -1.904 1.681 -2.710
H -4.159 -3.327 0.486
H -0.456 2.739 3.241
H -1.505 3.164 -1.816
H 1.258 2.474 3.616
C 2.372 -1.235 -0.717
H 2.776 -0.398 -2.433
C 1.174 -1.937 1.388
O -3.077 -0.913 -0.561
H 2.535 2.581 -1.089
O 2.616 -0.095 -1.538
H -2.119 1.744 -0.955
O -2.306 -1.545 1.711
H 0.697 4.085 3.194
C -0.748 -2.041 -0.355
C -1.498 2.077 -1.783
H 1.671 0.077 0.807

**Cc1ncn([C@H](CC(F)(F)F)C2OCCCO2)n1, C10H14F3N3O2**

Rotational constants (GHz): 0.467, 0.341, 0.235

32
Cc1ncn([C@H](CC(F)(F)F)C2OCCCO2)n1
H 0.552 -1.798 -0.686
C -0.715 -2.123 1.559
O -0.330 1.357 -0.734
F 3.032 -2.193 -0.564
H 1.858 0.640 0.575
H -1.559 2.527 -3.624
C 0.491 -0.818 -0.214
C -0.713 -0.662 3.058
F 2.701 -1.694 1.502
H 2.153 0.185 -1.111
H 0.151 2.395 -3.184
H -0.477 0.304 -4.321
C 2.934 -1.166 0.296
O -0.034 -0.209 -2.419
H -0.483 -0.562 5.166
H -2.232 1.870 -1.345
C -0.433 0.016 -1.094
F 4.134 -0.578 0.344
H -0.832 -3.019 0.971
C -1.191 2.164 -1.530
H -1.476 -0.318 -0.968
H -1.886 0.121 -3.261
H -1.054 3.186 -1.188
C 1.874 -0.189 -0.128
N -0.087 -1.030 1.096
H -0.513 1.009 4.344
C -0.863 0.511 -3.327
H -2.007 0.081 4.571
C -0.942 0.011 4.362
C -0.844 1.992 -2.997
N -0.077 -0.075 2.057
N -1.130 -1.935 2.794

**Cc1ncn(CO)n1, C4H7N3O**

Rotational constants (GHz): 5.142, 1.400, 1.191

15
Cc1ncn(CO)n1
H -0.298 3.030 1.367
H -1.790 2.077 1.276
H 0.152 -2.500 0.893
C 0.382 -2.174 -0.120
N -0.496 -0.011 0.515
H -1.235 3.020 -0.121
H -1.430 -2.335 -0.740
N 0.992 1.347 -0.508
H 2.190 -0.259 -1.259
C 1.338 0.092 -0.703
C -0.144 1.235 0.242
N 0.476 -0.736 -0.093
O -0.565 -2.628 -1.041
C -0.917 2.409 0.722
H 1.345 -2.567 -0.431